Electron affinities of radicals (calculated, gas phase, 298.15 K, ±0.4 kcal/mol)

radical: anion, electron affinity (kcal/mol)
- CCCC=CC[NH]: CCCC=CC[NH-], 19.6
- CCCC=C[NH]: CCCC=C[NH-], 26.6